## Calculated reaction enthalpies from bond strengths (isolated molecules, 298.15 K, bond dissociation enthalpies in kJ/mol, ±2 kJ/mol)

NN1CC(CO)CC1=O + hydrogen bromide (Br) -> O=C1CC(CO)CN1Br + ammonia (N)
Broken: N-N in NN1CC(CO)CC1=O 317.0, Br-H in hydrogen bromide (Br) 364.7
Formed: N-Br in O=C1CC(CO)CN1Br 228.1, N-H in ammonia (N) 448.6
ΔH = 681.7 - 676.7 = 5.0 kJ/mol

CS(=O)(=O)C(C=O)CB(O)O + ammonia (N) -> formamide (NC=O) + CS(=O)(=O)CCB(O)O
Broken: C-C in CS(=O)(=O)C(C=O)CB(O)O 322.6, N-H in ammonia (N) 448.6
Formed: C-N in formamide (NC=O) 416.0, C-H in CS(=O)(=O)CCB(O)O 406.8
ΔH = 771.2 - 822.8 = -51.6 kJ/mol